Bond lengths and angles of CP(C)C[N+](=O)[O-] (calculated, gas phase, atoms numbered as in the SMILES, hydrogens last)

bond: length (Å)
C1-P2: 1.830
P2-C3: 1.830
P2-C4: 1.856
C4-N5: 1.483
N5=O6: 1.224
N5-O7: 1.224

angle: value (degrees)
C1-P2-C3: 100.4
C1-P2-C4: 100.8
C3-P2-C4: 100.8
P2-C4-N5: 113.6
C4-N5-O6: 117.4
C4-N5-O7: 117.4
O6-N5-O7: 125.0